**Bond dissociation enthalpies (calculated, gas phase, 298.15 K, from a machine-learned potential, ±1.8 kJ/mol)**

**O=CC=C[SiH3]**

bond: radicals formed | bond dissociation enthalpy (kJ/mol)
- C-C: formyl radical, [CH]=O + [CH]=C[SiH3] | 392
- C-Si: [CH]=CC=O + [SiH3] | 408
- C-H: O=[C]C=C[SiH3] + hydrogen atom, [H] | 380
- C-H: O=C[C]=C[SiH3] + hydrogen atom, [H] | 441
- C-H: O=CC=[C][SiH3] + hydrogen atom, [H] | 435
- Si-H: O=CC=C[SiH2] + hydrogen atom, [H] | 375

**O=CC=Cc1ccco1**

- C-C: formyl radical, [CH]=O + [CH]=Cc1ccco1 | 419
- C-C: [CH]=CC=O + [c]1ccco1 | 539
- C-H: O=[C]C=Cc1ccco1 + hydrogen atom, [H] | 378
- C-H: O=C[C]=Cc1ccco1 + hydrogen atom, [H] | 479
- C-H: O=CC=[C]c1ccco1 + hydrogen atom, [H] | 445
- C-H: O=CC=Cc1[c]cco1 + hydrogen atom, [H] | 503
- C-H: O=CC=Cc1c[c]co1 + hydrogen atom, [H] | 504
- C-H: O=CC=Cc1cc[c]o1 + hydrogen atom, [H] | 502

**O=P(O)(O)C=CBr**

- O-P: O=[P](O)C=CBr + hydroxyl radical, [OH] | 505
- C-P: O=[P](O)O + [CH]=CBr | 420
- C-Br: [CH]=CP(=O)(O)O + bromine atom, [Br] | 334
- O-H: [O]P(=O)(O)C=CBr + hydrogen atom, [H] | 483
- C-H: O=P(O)(O)[C]=CBr + hydrogen atom, [H] | 461
- C-H: O=P(O)(O)C=[C]Br + hydrogen atom, [H] | 459